## Heats of reaction (calculated, gas phase, 298.15 K, machine-learned potential, ±3 kJ/mol)

reaction	type	heat of reaction (kJ/mol)	ΔG (kJ/mol)	log10 K
COC(=O)c1nc(C(N)=O)co1 + O[N+](=O)[O-] ⇌ COC(=O)c1nc(C(N)=O)c([N+](=O)[O-])o1 + O	nitration of the aromatic ring with nitric acid	-58.2	-52.8	9.2
COC(=O)c1nc(C(N)=O)co1 + O ⇌ CO + NC(=O)c1coc(C(=O)O)n1	hydrolysis of the C(=O)-O bond	23.1	18.4	-3.2
COC(=O)c1nc(C(N)=O)co1 + O ⇌ COC(=O)c1nc(C(=O)O)co1 + N	hydrolysis of the C(=O)-N bond	21.9	23.5	-4.1
COC(=O)c1nc(C(N)=O)co1 + ClCl ⇌ NC(=O)c1coc(C(=O)OCCl)n1 + Cl	chlorination of a saturated carbon	-113.7	-109.7	19.2
COC(=O)c1nc(C(N)=O)co1 + C ⇌ COC(=O)c1nc(C)co1 + NC=O	exchange of groups with methane	37.2	26.4	-4.6
COC(=O)c1nc(C(N)=O)co1 + C ⇌ COC=O + Cc1nc(C(N)=O)co1	exchange of groups with methane	-0.8	-10.7	1.9
COC(=O)c1nc(C(N)=O)co1 + ClCl ⇌ COC(=O)c1nc(C(N)=O)c(Cl)o1 + Cl	chlorination of the aromatic ring	-99.9	-97.8	17.1
NC(=O)CC#CCF + ClCl ⇌ NC(=O)C(Cl)C#CCF + Cl	chlorination of a saturated carbon	-93.6	-91.3	16.0
NC(=O)CC#CCF + C ⇌ C#CCC(N)=O + CCF	exchange of groups with methane	7.7	2.4	-0.4
NC(=O)CC#CCF + ClCl ⇌ NC(=O)CC#CC(F)Cl + Cl	chlorination of a saturated carbon	-114.4	-111.0	19.4
NC(=O)CC#CCF + [H][H] ⇌ NC(=O)CC=CCF	hydrogenation of the C#C bond to C=C	-172.6	-133.5	23.4
NC(=O)CC#CCF + C ⇌ CCC#CCF + NC=O	exchange of groups with methane	36.1	26.6	-4.7
NC(=O)CC#CCF + O ⇌ N + O=C(O)CC#CCF	hydrolysis of the C(=O)-N bond	16.5	17.1	-3.0